Computed bond strengths of SC1C2CCC12 (gas phase, 298.15 K, machine-learned potential, ±0.4 kcal/mol)

bond	radicals formed	bond dissociation enthalpy (kcal/mol)
C-S	[SH] (sulfanyl radical) + [CH]1C2CCC12	80.6
S-H	[S]C1C2CCC12 + [H] (hydrogen atom)	82.9
C-H	S[C]1C2CCC12 + [H] (hydrogen atom)	99.4
C-H	SC1[C]2CCC21 + [H] (hydrogen atom)	108.9
C-H	SC1C2[CH]CC12 + [H] (hydrogen atom)	99.5